Calculated conformers of CN[C@@]1(N(C)[C@@H](SC)S(N)(=O)=O)C[C@@H](C=O)[C@@](NN)(P(C)C)C1 (gas phase, atoms numbered as in the SMILES, hydrogens last, ±0.4 kJ/mol)

conformer: shape, relative energy (kJ/mol)
- 1: C1-N2-C3-N4 -73°; N2-C3-N4-C5 101°; C3-N4-C6-S7 111°; N4-C6-S7-C8 -142°; N4-C6-S9-N10 -64°; hydrogen bond N2-H···O16 2.29 Å; hydrogen bond N19-H···O11 2.24 Å, 0.00
- 2: C1-N2-C3-N4 59°; N2-C3-N4-C5 46°; C3-N4-C6-S7 93°; N4-C6-S7-C8 59°; N4-C6-S9-N10 165°, 4.22
- 3: C1-N2-C3-N4 -64°; N2-C3-N4-C5 -47°; C3-N4-C6-S7 107°; N4-C6-S7-C8 -150°; N4-C6-S9-N10 -175°; hydrogen bond N2-H···O16 2.29 Å, 5.04
- 4: C1-N2-C3-N4 -175°; N2-C3-N4-C5 65°; C3-N4-C6-S7 89°; N4-C6-S7-C8 -153°; N4-C6-S9-N10 58°, 8.36
- 5: C1-N2-C3-N4 -64°; N2-C3-N4-C5 -51°; C3-N4-C6-S7 103°; N4-C6-S7-C8 -146°; N4-C6-S9-N10 -71°, 14.40